## Bond dissociation enthalpies (calculated, isolated molecules, 298.15 K, ±2 kJ/mol)

### FC(F)(F)c1coc(C2CC2)n1

bond,radicals formed,bond dissociation enthalpy (kJ/mol)
C-F,[F] + F[C](F)c1coc(C2CC2)n1,506.9
C-C,F[C](F)F + [c]1coc(C2CC2)n1,483.5
C-C,FC(F)(F)c1co[c]n1 + [CH]1CC1,522.5
C-H,FC(F)(F)c1[c]oc(C2CC2)n1 + [H],513.6
C-H,FC(F)(F)c1coc([C]2CC2)n1 + [H],424.3
C-H,FC(F)(F)c1coc(C2[CH]C2)n1 + [H],457.3

### N#Cc1ccc(C2CC=CC(=O)C2)cc1

bond,radicals formed,bond dissociation enthalpy (kJ/mol)
C-C,[C]#N + O=C1C=CCC(c2cc[c]cc2)C1,560.1
C-C,N#Cc1cc[c]cc1 + O=C1C=CC[CH]C1,424.6
C-H,N#Cc1[c]cc(C2CC=CC(=O)C2)cc1 + [H],478.9
C-H,N#Cc1c[c]c(C2CC=CC(=O)C2)cc1 + [H],470.9
C-H,N#Cc1ccc([C]2CC=CC(=O)C2)cc1 + [H],363.5
C-H,N#Cc1ccc(C2[CH]C=CC(=O)C2)cc1 + [H],347.6
C-H,N#Cc1ccc(C2C[C]=CC(=O)C2)cc1 + [H],454.3
C-H,N#Cc1ccc(C2CC=[C]C(=O)C2)cc1 + [H],473.8
C-H,N#Cc1ccc(C2[CH]C(=O)C=CC2)cc1 + [H],389.4